# Computed heats of reaction (isolated molecules, 298.15 K, machine-learned potential, ±0.03 eV)

| reaction | type | heat of reaction (eV) | ΔG (eV) |
| --- | --- | --- | --- |
| C#Cc1ccc(C(=O)OO)cc1 + ClCl (chlorine) = C#Cc1ccc(C(=O)OO)c(Cl)c1 + Cl (hydrogen chloride) | chlorination of the aromatic ring | -1.025 | -1.001 |